Electron affinities of radicals (computed, isolated molecules, 298.15 K, from a machine-learned potential, ±2 kJ/mol)

radical: anion | electron affinity (kJ/mol)
CCC1CCC[C](C(=O)OC)C1: CCC1CCC[C-](C(=O)OC)C1 | 141